Geometry of O=C(Nc1ccc2cccnc2c1)c1ncc2c(n1)CCCC2, C18H16N4O (calculated, isolated molecules, Å, at the energy minimum)

Rotational constants (GHz): 1.086, 0.089, 0.082

39
O=C(Nc1ccc2cccnc2c1)c1ncc2c(n1)CCCC2
H -0.722 3.294 -0.465
H -1.769 3.928 6.491
H -1.899 6.415 3.000
H 1.638 -6.046 -3.534
H 2.916 -3.902 -3.905
H 0.735 -3.572 0.561
C -0.854 3.260 0.603
H -1.357 5.315 0.796
H 1.723 -1.831 -4.440
C -0.817 1.964 2.653
N 0.368 -1.621 0.022
C 0.702 -2.876 -0.269
C -1.205 4.377 1.314
C -1.377 4.337 2.717
C -1.660 4.052 5.420
H -0.670 1.037 3.192
H 0.192 -2.667 -4.507
C -1.883 5.323 4.842
C 0.907 -2.330 -2.558
C -1.179 3.107 3.393
C -1.740 5.463 3.488
N 0.572 -1.065 -2.279
N -0.299 0.855 0.620
O -0.101 1.512 -1.574
C -0.048 0.667 -0.706
C 0.324 -0.774 -1.011
N -1.322 2.977 4.745
H 0.143 -5.123 -3.569
C 1.161 -2.655 -4.002
H 0.803 -5.401 -1.223
H -0.189 0.021 1.178
C 1.208 -5.066 -3.329
H 1.843 -4.274 -5.243
H 2.432 -4.866 -1.577
C 1.864 -3.994 -4.190
C 1.384 -4.726 -1.854
C -0.656 2.031 1.287
H -2.159 6.157 5.470
C 0.993 -3.303 -1.558